Computed enthalpies of homolysis (gas phase, 298.15 K, ±2 kJ/mol)

O=C(NCCc1ccccc1)OCCl:

bond: radicals formed, enthalpy of homolysis (kJ/mol)
- C-C: [CH2]NC(=O)OCCl + benzyl radical ([CH2]c1ccccc1), 312
- C-Cl: [CH2]OC(=O)NCCc1ccccc1 + chlorine atom ([Cl]), 347
- C-O: [O]C(=O)NCCc1ccccc1 + [CH2]Cl, 363
- C-H: O=C(NC[CH]c1ccccc1)OCCl + hydrogen atom ([H]), 387
- C-H: O=C(N[CH]Cc1ccccc1)OCCl + hydrogen atom ([H]), 402
- C-O: O=[C]NCCc1ccccc1 + [O]CCl, 405
- C-H: O=C(NCCc1ccccc1)O[CH]Cl + hydrogen atom ([H]), 412
- C-N: [NH]C(=O)OCCl + [CH2]Cc1ccccc1, 416
- C-C: [CH2]CNC(=O)OCCl + phenyl radical ([c]1ccccc1), 437
- C-N: O=[C]OCCl + [NH]CCc1ccccc1, 438
- N-H: O=C([N]CCc1ccccc1)OCCl + hydrogen atom ([H]), 458
- C-H: O=C(NCCc1c[c]ccc1)OCCl + hydrogen atom ([H]), 471
- C-H: O=C(NCCc1[c]cccc1)OCCl + hydrogen atom ([H]), 472
- C-H: O=C(NCCc1cc[c]cc1)OCCl + hydrogen atom ([H]), 473

O=C(NCCc1ccccc1)OCF:

- C-C: [CH2]NC(=O)OCF + benzyl radical ([CH2]c1ccccc1), 308
- C-H: O=C(NC[CH]c1ccccc1)OCF + hydrogen atom ([H]), 381
- C-O: [O]C(=O)NCCc1ccccc1 + [CH2]F, 398
- C-O: O=[C]NCCc1ccccc1 + [O]CF, 400
- C-H: O=C(N[CH]Cc1ccccc1)OCF + hydrogen atom ([H]), 405
- C-N: [NH]C(=O)OCF + [CH2]Cc1ccccc1, 418
- C-H: O=C(NCCc1ccccc1)O[CH]F + hydrogen atom ([H]), 427
- C-N: O=[C]OCF + [NH]CCc1ccccc1, 437
- C-C: [CH2]CNC(=O)OCF + phenyl radical ([c]1ccccc1), 439
- N-H: O=C([N]CCc1ccccc1)OCF + hydrogen atom ([H]), 462
- C-H: O=C(NCCc1c[c]ccc1)OCF + hydrogen atom ([H]), 472
- C-H: O=C(NCCc1cc[c]cc1)OCF + hydrogen atom ([H]), 473
- C-H: O=C(NCCc1[c]cccc1)OCF + hydrogen atom ([H]), 473
- C-F: [CH2]OC(=O)NCCc1ccccc1 + fluorine atom ([F]), 486

O=C(NCCc1ccccc1)OCO:

- C-C: [CH2]NC(=O)OCO + benzyl radical ([CH2]c1ccccc1), 307
- C-H: O=C(NC[CH]c1ccccc1)OCO + hydrogen atom ([H]), 385
- C-O: [O]C(=O)NCCc1ccccc1 + [CH2]O, 393
- C-H: O=C(N[CH]Cc1ccccc1)OCO + hydrogen atom ([H]), 401
- C-H: O=C(NCCc1ccccc1)O[CH]O + hydrogen atom ([H]), 410
- C-N: [NH]C(=O)OCO + [CH2]Cc1ccccc1, 417
- C-O: O=[C]NCCc1ccccc1 + [O]CO, 418
- C-O: [CH2]OC(=O)NCCc1ccccc1 + hydroxyl radical ([OH]), 425
- C-C: [CH2]CNC(=O)OCO + phenyl radical ([c]1ccccc1), 438
- C-N: O=[C]OCO + [NH]CCc1ccccc1, 439
- O-H: [O]COC(=O)NCCc1ccccc1 + hydrogen atom ([H]), 450
- N-H: O=C([N]CCc1ccccc1)OCO + hydrogen atom ([H]), 461
- C-H: O=C(NCCc1c[c]ccc1)OCO + hydrogen atom ([H]), 471
- C-H: O=C(NCCc1[c]cccc1)OCO + hydrogen atom ([H]), 472
- C-H: O=C(NCCc1cc[c]cc1)OCO + hydrogen atom ([H]), 473

O=C(NCCc1ccccc1)OCS:

- C-C: [CH2]NC(=O)OCS + benzyl radical ([CH2]c1ccccc1), 308
- C-S: [CH2]OC(=O)NCCc1ccccc1 + sulfanyl radical ([SH]), 315
- C-O: [O]C(=O)NCCc1ccccc1 + [CH2]S, 352
- S-H: O=C(NCCc1ccccc1)OC[S] + hydrogen atom ([H]), 368
- C-H: O=C(NC[CH]c1ccccc1)OCS + hydrogen atom ([H]), 382
- C-H: O=C(N[CH]Cc1ccccc1)OCS + hydrogen atom ([H]), 396
- C-H: O=C(NCCc1ccccc1)O[CH]S + hydrogen atom ([H]), 408
- C-N: [NH]C(=O)OCS + [CH2]Cc1ccccc1, 416
- C-O: O=[C]NCCc1ccccc1 + [O]CS, 419
- C-N: O=[C]OCS + [NH]CCc1ccccc1, 438
- C-C: [CH2]CNC(=O)OCS + phenyl radical ([c]1ccccc1), 440
- N-H: O=C([N]CCc1ccccc1)OCS + hydrogen atom ([H]), 460
- C-H: O=C(NCCc1c[c]ccc1)OCS + hydrogen atom ([H]), 472
- C-H: O=C(NCCc1cc[c]cc1)OCS + hydrogen atom ([H]), 472
- C-H: O=C(NCCc1[c]cccc1)OCS + hydrogen atom ([H]), 474

O=C(NCCc1ccccc1)OC[N+](=O)[O-]:

- C-N: [CH2]OC(=O)NCCc1ccccc1 + O=[N+][O-], 255
- C-C: [CH2]NC(=O)OC[N+](=O)[O-] + benzyl radical ([CH2]c1ccccc1), 314
- C-O: [O]C(=O)NCCc1ccccc1 + [CH2][N+](=O)[O-], 376
- C-H: O=C(NC[CH]c1ccccc1)OC[N+](=O)[O-] + hydrogen atom ([H]), 384
- C-H: O=C(N[CH]Cc1ccccc1)OC[N+](=O)[O-] + hydrogen atom ([H]), 400
- C-H: O=C(NCCc1ccccc1)O[CH][N+](=O)[O-] + hydrogen atom ([H]), 415
- C-O: O=[C]NCCc1ccccc1 + [O]C[N+](=O)[O-], 423
- C-N: [NH]C(=O)OC[N+](=O)[O-] + [CH2]Cc1ccccc1, 425
- C-C: [CH2]CNC(=O)OC[N+](=O)[O-] + phenyl radical ([c]1ccccc1), 442
- C-N: O=[C]OC[N+](=O)[O-] + [NH]CCc1ccccc1, 456
- N-H: O=C([N]CCc1ccccc1)OC[N+](=O)[O-] + hydrogen atom ([H]), 465
- C-H: O=C(NCCc1c[c]ccc1)OC[N+](=O)[O-] + hydrogen atom ([H]), 472
- C-H: O=C(NCCc1cc[c]cc1)OC[N+](=O)[O-] + hydrogen atom ([H]), 473
- C-H: O=C(NCCc1[c]cccc1)OC[N+](=O)[O-] + hydrogen atom ([H]), 476

O=C(NCCl)OCC(F)(F)F:

- C-Cl: [CH2]NC(=O)OCC(F)(F)F + chlorine atom ([Cl]), 325
- C-O: [O]C(=O)NCCl + [CH2]C(F)(F)F, 368
- C-H: O=C(N[CH]Cl)OCC(F)(F)F + hydrogen atom ([H]), 397
- C-N: [NH]C(=O)OCC(F)(F)F + [CH2]Cl, 398
- C-C: [CH2]OC(=O)NCCl + F[C](F)F, 398
- C-O: O=[C]NCCl + [O]CC(F)(F)F, 416
- C-H: O=C(NCCl)O[CH]C(F)(F)F + hydrogen atom ([H]), 420
- C-N: O=[C]OCC(F)(F)F + [NH]CCl, 426
- N-H: O=C([N]CCl)OCC(F)(F)F + hydrogen atom ([H]), 464
- C-F: O=C(NCCl)OC[C](F)F + fluorine atom ([F]), 533